**Reaction energies (calculated, isolated molecules, 298.15 K, machine-learned potential, ±0.7 kcal/mol)**

reaction	type	heat of reaction (kcal/mol)
O=C(O)C1CCSN1 + chlorine (ClCl) → O=C(O)C1NSCC1Cl + hydrogen chloride (Cl)	chlorination of a saturated carbon	-30.4
C=CCC(=O)OCBr + methane (C) → propene (C=CC) + CC(=O)OCBr	exchange of groups with methane	1.3
N#CCNC(=O)c1cccc(C(=O)O)c1 + methylamine (CN) → CNC(=O)c1cccc(C(=O)NCC#N)c1 + water (O)	condensation of the acid with methylamine	-6.2
CS(=O)(=O)C1CCCC(C2CC2)N1 + chlorine (ClCl) → CS(=O)(=O)C1NC(C2CC2)CCC1Cl + hydrogen chloride (Cl)	chlorination of a saturated carbon	-29.5